## Conformers (computed, gas phase, atoms numbered as in the SMILES, hydrogens last, from a machine-learned potential, ±0.004 eV)

### CC(=O)N[C@H]1C[C@H](C(=O)Nc2cccnc2)C[C@H]2CCC[C@H]21

conformer: shape | energy above the lowest (eV)
1: C1-C2-N4-C5 179°; C2-N4-C5-C6 74°; C6-C7-C8-O9 -164°; C7-C8-N10-C11 -179°; C8-N10-C11-C12 166°; N4 on C5 equatorial; C8 on C7 axial; C19 on C18 equatorial; C21 on C22 axial; hydrogen bond N10-H···O3 2.26 Å | 0.000
2: C1-C2-N4-C5 -178°; C2-N4-C5-C6 161°; C6-C7-C8-O9 9°; C7-C8-N10-C11 -177°; C8-N10-C11-C12 -8°; N4 on C5 equatorial; C8 on C7 axial; C19 on C18 equatorial; C21 on C22 axial | 0.203
3: C1-C2-N4-C5 180°; C2-N4-C5-C6 134°; C6-C7-C8-O9 -43°; C7-C8-N10-C11 176°; C8-N10-C11-C12 3°; N4 on C5 axial; C8 on C7 equatorial; C19 on C18 axial; C21 on C22 equatorial | 0.242

### CC(=O)N[C@H]1C[C@H](C(=O)Nc2cccnc2)C[C@@H]2CCC[C@H]21

1: C1-C2-N4-C5 174°; C2-N4-C5-C6 25°; C6-C7-C8-O9 -108°; C7-C8-N10-C11 -176°; C8-N10-C11-C12 177°; N4 on C5 axial; C8 on C7 equatorial; C19 on C18 equatorial; C21 on C22 equatorial; hydrogen bond N10-H···O3 2.11 Å | 0.000
2: C1-C2-N4-C5 175°; C2-N4-C5-C6 69°; C6-C7-C8-O9 -109°; C7-C8-N10-C11 -176°; C8-N10-C11-C12 -6°; N4 on C5 axial; C8 on C7 equatorial; C19 on C18 equatorial; C21 on C22 equatorial | 0.017
3: C1-C2-N4-C5 176°; C2-N4-C5-C6 76°; C6-C7-C8-O9 -87°; C7-C8-N10-C11 -175°; C8-N10-C11-C12 -2°; N4 on C5 axial; C8 on C7 equatorial; C19 on C18 equatorial; C21 on C22 equatorial | 0.019
4: C1-C2-N4-C5 178°; C2-N4-C5-C6 141°; C6-C7-C8-O9 -40°; C7-C8-N10-C11 174°; C8-N10-C11-C12 5°; N4 on C5 axial; C8 on C7 equatorial; C19 on C18 equatorial; C21 on C22 equatorial | 0.049
5: C1-C2-N4-C5 175°; C2-N4-C5-C6 68°; C6-C7-C8-O9 -108°; C7-C8-N10-C11 -175°; C8-N10-C11-C12 171°; N4 on C5 axial; C8 on C7 equatorial; C19 on C18 equatorial; C21 on C22 equatorial | 0.067

### CC(=O)N[C@H]1C[C@@H](C(=O)Nc2cccnc2)C[C@H]2CCC[C@@H]21

1: C1-C2-N4-C5 180°; C2-N4-C5-C6 83°; C6-C7-C8-O9 72°; C7-C8-N10-C11 179°; C8-N10-C11-C12 -2°; N4 on C5 equatorial; C8 on C7 equatorial; C19 on C18 equatorial; C21 on C22 equatorial | 0.000
2: C1-C2-N4-C5 179°; C2-N4-C5-C6 141°; C6-C7-C8-O9 48°; C7-C8-N10-C11 -176°; C8-N10-C11-C12 -1°; N4 on C5 equatorial; C8 on C7 equatorial; C19 on C18 equatorial; C21 on C22 equatorial | 0.007
3: C1-C2-N4-C5 179°; C2-N4-C5-C6 79°; C6-C7-C8-O9 92°; C7-C8-N10-C11 174°; C8-N10-C11-C12 -174°; N4 on C5 equatorial; C8 on C7 equatorial; C19 on C18 equatorial; C21 on C22 equatorial | 0.049
4: C1-C2-N4-C5 177°; C2-N4-C5-C6 142°; C6-C7-C8-O9 47°; C7-C8-N10-C11 -176°; C8-N10-C11-C12 175°; N4 on C5 equatorial; C8 on C7 equatorial; C19 on C18 equatorial; C21 on C22 equatorial | 0.065
5: C1-C2-N4-C5 177°; C2-N4-C5-C6 140°; C6-C7-C8-O9 71°; C7-C8-N10-C11 176°; C8-N10-C11-C12 -173°; N4 on C5 equatorial; C8 on C7 equatorial; C19 on C18 equatorial; C21 on C22 equatorial | 0.069

### CC(=O)N[C@H]1C[C@](C(=O)O)([C@H](O)C2CCCC2)C[C@H]1C(C)=O

1: C1-C2-N4-C5 -175°; C2-N4-C5-C6 81°; C6-C7-C8-O9 110°; C7-C8-O10-H30 176°; C6-C7-C11-O12 -55°; hydrogen bond N4-H···O22 2.12 Å | 0.000
2: C1-C2-N4-C5 174°; C2-N4-C5-C6 162°; C6-C7-C8-O9 41°; C7-C8-O10-H30 -177°; C6-C7-C11-O12 59°; hydrogen bond N4-H···O9 2.10 Å | 0.039
3: C1-C2-N4-C5 177°; C2-N4-C5-C6 76°; C6-C7-C8-O9 125°; C7-C8-O10-H30 -179°; C6-C7-C11-O12 -70°; hydrogen bond N4-H···O22 2.14 Å | 0.073
4: C1-C2-N4-C5 -176°; C2-N4-C5-C6 114°; C6-C7-C8-O9 -8°; C7-C8-O10-H30 177°; C6-C7-C11-O12 -162°; hydrogen bond N4-H···O22 2.23 Å | 0.126
5: C1-C2-N4-C5 177°; C2-N4-C5-C6 125°; C6-C7-C8-O9 118°; C7-C8-O10-H30 178°; C6-C7-C11-O12 -65°; hydrogen bond N4-H···O22 2.18 Å | 0.153

### CC(=O)N[C@H]1C[C@](C(=O)O)([C@H](O)C2CCCC2)C[C@@H]1C(C)=O

1: C1-C2-N4-C5 -179°; C2-N4-C5-C6 170°; C6-C7-C8-O9 14°; C7-C8-O10-H30 10°; C6-C7-C11-O12 -178°; hydrogen bond N4-H···O9 2.00 Å; hydrogen bond O10-H···O12 1.74 Å | 0.000
2: C1-C2-N4-C5 -178°; C2-N4-C5-C6 170°; C6-C7-C8-O9 -6°; C7-C8-O10-H30 176°; C6-C7-C11-O12 81°; hydrogen bond N4-H···O9 2.02 Å | 0.141
3: C1-C2-N4-C5 -176°; C2-N4-C5-C6 172°; C6-C7-C8-O9 -23°; C7-C8-O10-H30 178°; C6-C7-C11-O12 -57°; hydrogen bond O12-H···O22 1.97 Å | 0.146
4: C1-C2-N4-C5 -177°; C2-N4-C5-C6 130°; C6-C7-C8-O9 4°; C7-C8-O10-H30 -179°; C6-C7-C11-O12 -168°; hydrogen bond N4-H···O9 2.15 Å | 0.172
5: C1-C2-N4-C5 180°; C2-N4-C5-C6 167°; C6-C7-C8-O9 -9°; C7-C8-O10-H30 175°; C6-C7-C11-O12 84°; hydrogen bond N4-H···O9 1.99 Å | 0.226

### CC(=O)N[C@H]1C[C@](C(=O)O)([C@@H](O)C2CCCC2)C[C@H]1C(C)=O

1: C1-C2-N4-C5 177°; C2-N4-C5-C6 162°; C6-C7-C8-O9 14°; C7-C8-O10-H30 -175°; C6-C7-C11-O12 -65°; hydrogen bond N4-H···O9 2.09 Å | 0.000
2: C1-C2-N4-C5 169°; C2-N4-C5-C6 159°; C6-C7-C8-O9 95°; C7-C8-O10-H30 176°; C6-C7-C11-O12 40°; hydrogen bond N4-H···O9 2.18 Å | 0.115
3: C1-C2-N4-C5 -169°; C2-N4-C5-C6 -69°; C6-C7-C8-O9 -119°; C7-C8-O10-H30 0°; C6-C7-C11-O12 177°; hydrogen bond O10-H···O3 1.71 Å; hydrogen bond O12-H···O9 1.93 Å | 0.137
4: C1-C2-N4-C5 -177°; C2-N4-C5-C6 87°; C6-C7-C8-O9 114°; C7-C8-O10-H30 -179°; C6-C7-C11-O12 48° | 0.155
5: C1-C2-N4-C5 176°; C2-N4-C5-C6 73°; C6-C7-C8-O9 173°; C7-C8-O10-H30 179°; C6-C7-C11-O12 -63°; hydrogen bond N4-H···O22 2.10 Å | 0.181